Calculated electron affinities of radicals (isolated molecules, 298.15 K, ±0.5 kcal/mol)

radical,anion,electron affinity (kcal/mol)
COC(=O)[CH]OC(=O)C(O)OC,COC(=O)[CH-]OC(=O)C(O)OC,47.6
CO[C](O)C(=O)OCC(=O)OC,COC(=O)COC(=O)[C-](O)OC,26.2
COC(=O)COC(=O)C([O])OC,COC(=O)COC(=O)C([O-])OC,66.0
COC(=O)[CH]OC(=O)C(O)SC,COC(=O)[CH-]OC(=O)C(O)SC,50.9
COC(=O)COC(=O)[C](O)SC,COC(=O)COC(=O)[C-](O)SC,40.4
COC(=O)[CH]OC(=O)C(O)c1ccccc1,COC(=O)[CH-]OC(=O)C(O)c1ccccc1,47.3
COC(=O)COC(=O)[C](O)c1ccccc1,COC(=O)COC(=O)[C-](O)c1ccccc1,39.8
COC(=O)COC(=O)C([O])c1ccccc1,COC(=O)COC(=O)C([O-])c1ccccc1,64.9